Geometry and vibrations (computed, isolated molecules, Å, at the energy minimum)

C=CC[C@@H]1C=C[C@@H](C(N)=O)C=C1, C10H13NO:

25
C=CC[C@@H]1C=C[C@@H](C(N)=O)C=C1
H -1.2620 -1.3724 0.2660
C 0.3775 -1.9795 -0.9579
H 1.2526 -1.5301 -1.4308
H 2.8830 -2.8399 -0.1989
C 2.0626 -3.3804 0.2549
C 0.7977 -3.0720 -0.0268
C -0.4356 -0.8712 -0.2548
C 0.0029 2.1047 -0.2282
O -1.1022 4.2354 -0.1409
H 1.2648 1.5948 1.5130
H 0.8948 -0.7727 1.5040
H -1.2468 2.0086 -2.0420
H -1.6173 -0.3711 -2.0505
H -0.2446 -2.3987 -1.7534
H -1.3683 1.8914 1.9483
N -1.4786 2.8180 1.5810
C 0.6162 1.1611 0.7610
C -0.8063 1.3876 -1.2728
H -0.0012 -3.6327 0.4493
H -2.1736 3.4294 1.9676
C -0.9024 3.1677 0.4039
C -1.0128 0.0714 -1.2670
H 2.3100 -4.1794 0.9386
C 0.4051 -0.1565 0.7595
H 0.7845 2.6865 -0.7231

Frequencies (harmonic, cm-1): 30, 48, 70, 83, 131, 165, 226, 272, 331, 333, 385, 424, 453, 479, 555, 575, 590, 639, 644, 733, 741, 777, 844, 906, 933, 938, 941, 945, 990, 1001, 1010, 1020, 1041, 1069, 1100, 1118, 1130, 1187, 1222, 1242, 1267, 1282, 1325, 1340, 1349, 1368, 1383, 1412, 1447, 1458, 1488, 1618, 1682, 1694, 1728, 1766, 2981, 3025, 3044, 3080, 3135, 3145, 3152, 3154, 3175, 3184, 3236, 3599, 3738
Zero-point energy: 5.739 eV
Entropy at 298.15 K (vibrations below 60 cm^-1 counted as 60): 454.6 J/(mol K)
Rotational constants (GHz): 2.567, 0.450, 0.420

NC(=O)[C@H]1C[C@H](CO)CO1, C6H11NO3:

21
NC(=O)[C@H]1C[C@H](CO)CO1
H 0.6457 -0.3979 -2.0834
H 1.0342 0.5780 1.6436
H 1.6608 -2.1667 0.9672
H 2.1742 -1.6280 -0.6427
C -1.1494 1.8297 1.0307
C 1.3079 -1.9150 -0.0364
H 1.2201 -3.7649 -0.6520
H 0.4554 2.5357 -0.1554
O -0.5226 1.0647 -1.2041
H -2.5011 1.4113 -0.4298
O 0.6254 -3.0145 -0.6247
C -0.1532 -0.3156 -1.3407
H -3.1813 1.8550 1.1201
H -1.0166 -0.8742 -1.6930
O -0.9051 2.1798 2.1707
H 1.9389 0.6879 0.1199
C 0.9529 0.5314 0.5612
H -0.5118 -1.0471 0.6484
C 0.3408 -0.7610 0.0285
N -2.3922 1.6374 0.5415
C -0.0229 1.5739 0.0307

Frequencies (harmonic, cm-1): 42, 56, 97, 126, 181, 254, 285, 308, 337, 417, 427, 482, 517, 583, 648, 699, 763, 846, 891, 939, 953, 954, 1022, 1057, 1087, 1099, 1108, 1139, 1155, 1193, 1240, 1243, 1278, 1306, 1310, 1338, 1356, 1362, 1402, 1413, 1464, 1498, 1524, 1534, 1596, 1766, 2997, 3022, 3042, 3051, 3064, 3080, 3120, 3140, 3601, 3746, 3860
Zero-point energy: 4.837 eV
Entropy at 298.15 K (vibrations below 60 cm^-1 counted as 60): 419.0 J/(mol K)
Rotational constants (GHz): 2.637, 0.779, 0.725